Distorted molecules: calculated positions (Å) and forces (eV/Å, ±0.009); atoms in the order of the SMILES, hydrogens last

COC(CC(F)F)(OC)c1cccs1

Energy above the relaxed shape: 0.28 eV

26
positions, forces
C 2.37 0.18 1.07 -0.40 -0.45 -0.21
O 1.21 -0.67 1.11 0.38 -0.26 -0.43
C 0.29 -0.47 0.04 0.59 2.37 0.71
C -0.80 -1.45 0.32 0.19 -2.11 -0.32
C -1.94 -1.41 -0.65 -0.85 0.19 -0.05
F -2.97 -2.15 -0.13 0.31 0.10 -0.22
F -1.63 -1.95 -1.86 0.18 -0.25 0.15
O 0.87 -0.53 -1.22 0.48 -1.22 -0.09
C 1.52 -1.81 -1.52 -1.63 0.55 -0.42
C -0.26 0.98 0.13 0.24 -1.17 -0.41
C -0.81 1.54 1.22 -0.68 2.03 0.20
C -1.28 2.91 0.96 0.15 -1.64 0.46
C -1.09 3.25 -0.34 0.22 -0.16 0.05
S -0.34 2.00 -1.25 -0.01 0.29 0.06
H 3.04 -0.11 1.87 -0.13 -0.21 0.14
H 2.04 1.19 1.22 -0.06 0.82 0.13
H 2.90 0.12 0.12 -0.05 -0.14 -0.14
H -1.19 -1.31 1.32 0.00 0.19 0.03
H -0.38 -2.48 0.28 -0.31 0.69 0.15
H -2.32 -0.42 -0.85 -0.08 0.21 0.12
H 2.14 -2.09 -0.68 0.10 -0.30 0.19
H 0.71 -2.57 -1.75 1.17 0.70 0.27
H 2.12 -1.60 -2.39 -0.02 -0.22 -0.02
H -0.89 1.09 2.19 0.08 -0.31 0.23
H -1.78 3.52 1.71 0.24 -0.03 -0.22
H -1.32 4.20 -0.78 -0.11 0.32 -0.38

C=Cc1ccnc(-c2ccc(C)cc2)n1

Energy above the relaxed shape: 5.30 eV

27
positions, forces
C 4.16 -1.35 0.20 -0.90 0.43 0.54
C 3.61 -1.31 1.44 6.61 -1.81 0.01
C 2.37 -0.91 1.74 -7.53 2.53 0.79
C 1.85 -0.93 3.08 4.02 -1.03 -2.90
C 0.60 -0.53 3.31 -2.48 1.31 2.31
N -0.24 -0.07 2.43 -0.22 -1.83 -2.37
C 0.17 -0.28 1.10 3.62 2.28 4.69
C -0.68 0.25 0.17 -0.30 -1.78 -8.03
C -0.26 0.09 -1.29 0.72 2.34 2.00
C -1.12 0.57 -2.28 3.40 -2.01 3.44
C -2.34 0.97 -1.89 -5.30 1.37 -6.99
C -3.50 1.28 -3.17 13.65 0.07 -1.10
C -2.87 1.03 -0.71 0.37 -1.64 3.95
C -1.99 0.47 0.31 -3.44 3.17 1.68
N 1.47 -0.42 0.74 1.15 -2.49 1.69
H 3.58 -1.07 -0.61 -1.47 0.51 -1.09
H 5.13 -1.54 -0.19 1.31 -0.64 0.87
H 4.31 -1.63 2.31 -1.47 0.61 -1.45
H 2.64 -1.16 3.78 -0.34 -0.34 0.96
H 0.18 -0.46 4.32 0.58 -0.07 -0.01
H 0.86 -0.03 -1.41 -1.61 -0.40 -0.32
H -0.75 0.51 -3.22 0.40 0.15 -2.82
H -2.78 1.76 -4.04 -2.06 -1.02 1.98
H -4.07 1.91 -2.85 -6.40 6.82 3.29
H -3.87 0.48 -3.53 -2.68 -5.81 -2.16
H -3.94 1.30 -0.61 0.95 -0.24 0.56
H -2.28 0.60 1.33 -0.57 -0.49 0.45

C(=C/c1cccs1)/OCCc1ccccc1

Energy above the relaxed shape: 2.11 eV

30
positions, forces
C 1.44 1.40 -1.59 -0.62 1.19 1.06
C 1.50 0.27 -2.38 0.04 4.44 0.95
C 1.54 -1.02 -1.83 0.43 0.29 -7.24
C 1.54 -1.53 -0.67 0.50 0.55 7.74
C 1.64 -2.91 -0.61 0.14 -2.94 -1.54
C 1.72 -3.49 -1.87 -0.23 0.98 -0.39
S 1.73 -2.26 -3.11 -0.41 -0.16 1.42
O 1.39 1.40 -0.15 1.01 -2.29 -3.53
C 0.74 2.46 0.40 -0.11 1.59 1.28
C -0.76 2.45 0.28 -0.73 -1.61 -2.00
C -1.33 1.19 0.87 -0.78 -2.40 1.50
C -1.43 -0.06 0.19 1.23 3.63 -3.01
C -1.86 -1.24 0.69 -0.58 3.42 4.66
C -2.26 -1.21 2.04 -0.17 -1.95 -0.25
C -2.16 -0.04 2.76 -1.68 -2.28 3.22
C -1.70 1.08 2.26 2.25 5.33 -2.77
H 1.36 2.47 -1.98 0.22 -1.72 0.29
H 1.56 0.59 -3.45 -0.03 -1.14 0.98
H 1.61 -0.89 0.29 -0.47 -1.16 -1.82
H 1.64 -3.57 0.23 -0.08 0.30 0.55
H 1.67 -4.50 -2.24 0.23 -0.08 0.58
H 1.09 3.39 -0.01 0.41 0.71 -0.49
H 1.10 2.48 1.44 -0.50 -0.01 0.03
H -1.02 2.46 -0.87 0.39 0.25 2.15
H -1.18 3.31 0.78 -0.13 0.40 -0.04
H -1.17 -0.02 -0.90 -0.12 -0.18 1.07
H -1.89 -2.02 0.12 -0.26 -4.37 -2.83
H -2.63 -2.12 2.55 0.20 0.69 -0.50
H -2.50 -0.05 3.82 0.36 -0.12 -0.85
H -1.54 2.04 2.83 -0.51 -1.35 -0.22

CC(C)CC[C@@H](Cl)[S@@](C)=O

Energy above the relaxed shape: 7.35 eV

25
positions, forces
C -1.26 -0.47 -1.97 -3.99 -1.19 -7.86
C -1.85 -0.33 -0.68 3.11 9.60 0.26
C -3.10 0.53 -0.76 -3.31 -0.33 2.09
C -0.76 0.72 -0.03 -2.78 -0.30 0.66
C 0.45 0.18 0.50 2.38 -3.94 -8.12
C 1.50 0.94 0.89 0.54 -1.61 5.88
Cl 0.93 1.25 2.86 1.07 0.21 -1.41
S 3.19 0.54 0.88 0.13 -2.85 2.49
C 2.91 -1.34 1.76 9.14 7.36 2.11
O 3.48 0.33 -0.53 0.32 -0.17 -1.08
H -1.27 0.34 -2.88 0.68 -0.86 3.17
H -2.13 -1.04 -2.60 1.59 0.23 1.05
H -0.47 -1.13 -2.08 1.71 -0.78 -0.02
H -2.00 -1.18 -0.20 -0.49 -3.70 2.43
H -3.68 0.75 0.28 1.95 -0.42 -2.05
H -3.75 -0.22 -1.16 -1.22 0.03 -0.74
H -3.25 1.47 -1.37 1.17 -1.03 0.45
H -1.13 0.96 0.91 -2.07 1.70 1.40
H -0.59 1.60 -0.67 -0.43 -0.70 0.38
H 0.48 -0.74 0.89 -0.81 -3.01 2.00
H 0.97 -0.23 -0.67 -0.44 0.78 2.47
H 1.57 1.80 0.50 -0.33 6.91 -2.62
H 4.11 -1.39 1.73 -2.70 -0.75 0.82
H 2.49 -1.21 2.67 -1.39 0.21 2.94
H 2.58 -1.86 1.08 -3.83 -5.41 -6.68

O=C(O)C/C=C/C=N\S

Energy above the relaxed shape: 3.05 eV

16
positions, forces
O -0.63 0.21 2.98 1.47 -3.67 -3.68
C -0.16 -0.88 2.38 -2.74 7.56 10.36
O 0.40 -1.67 3.29 1.06 -2.61 -1.18
C -0.34 -1.15 1.06 2.19 -5.64 -5.04
C -0.64 -0.10 0.14 -0.84 -0.60 2.38
C 0.00 0.27 -0.88 6.30 0.67 -6.96
C -0.33 1.45 -1.85 6.03 -4.90 -1.29
N 0.28 1.79 -2.96 -3.23 0.75 3.04
S 1.58 0.99 -3.42 2.07 -0.86 -1.01
H 0.27 -1.38 4.22 -0.27 0.64 -1.14
H -1.04 -2.04 0.91 0.55 1.08 0.56
H 0.65 -1.66 0.69 -1.38 0.69 0.60
H -1.43 0.47 0.37 -3.25 2.02 1.06
H 1.01 -0.32 -1.22 -2.37 1.23 0.98
H -1.13 1.81 -1.49 -5.91 3.90 1.51
H 1.86 1.90 -4.36 0.29 -0.26 -0.20

CC(C)/C=C(\O)Cc1cccs1

Energy above the relaxed shape: 0.54 eV

26
positions, forces
C -1.77 1.91 -2.69 0.00 0.04 -0.01
C -1.11 1.81 -1.31 0.18 0.05 -0.22
C -0.28 3.05 -1.02 0.02 0.00 -0.01
C -0.26 0.58 -1.24 2.58 -0.32 -2.44
C -0.39 -0.40 -0.33 0.26 -0.14 -0.17
O -1.38 -0.35 0.61 -0.05 0.07 -0.02
C 0.48 -1.62 -0.29 0.03 0.00 0.01
C 1.06 -1.85 1.08 -0.01 0.00 0.01
C 0.73 -2.82 1.98 0.00 0.00 -0.01
C 1.45 -2.71 3.21 -0.01 0.01 0.00
C 2.30 -1.65 3.21 -0.01 0.00 -0.02
S 2.24 -0.78 1.73 -0.01 -0.01 0.01
H -1.01 1.98 -3.47 0.00 -0.01 0.02
H -2.39 2.81 -2.75 0.00 -0.02 0.01
H -2.39 1.05 -2.90 -0.02 -0.02 0.00
H -1.90 1.72 -0.56 0.02 -0.06 0.02
H 0.14 3.01 -0.02 0.00 0.00 -0.01
H -0.89 3.95 -1.10 -0.01 0.01 0.01
H 0.54 3.14 -1.73 -0.02 -0.01 0.01
H 0.69 0.44 -2.12 -2.97 0.42 2.78
H -1.14 -0.94 1.33 0.02 -0.01 0.00
H 1.26 -1.53 -1.04 -0.01 0.01 0.01
H -0.13 -2.50 -0.53 -0.01 -0.01 -0.01
H 0.01 -3.60 1.76 0.01 0.00 0.00
H 1.33 -3.39 4.04 0.00 0.00 0.01
H 2.96 -1.33 4.00 0.01 0.00 0.01